Distorted molecules: calculated positions (Å), displacements from the relaxed shape (Å), forces (eV/Å, ±0.009) and work on the way back, half of force times distance (eV); atoms in the order of the SMILES, hydrogens last

C=C[C@H]1NC(=O)[C@@H]1c1ccc(C(F)(F)F)cc1

C1: at (3.112, 2.000, 1.742); moved by (0.000, 0.000, 0.000); force (-0.049, 0.027, -0.001); work (0.000)
C2: at (1.801, 2.160, 1.925); moved by (0.000, 0.000, 0.000); force (0.054, 0.000, -0.008); work (0.000)
C3: at (0.830, 1.033, 1.885); moved by (0.000, 0.000, 0.000); force (0.005, -0.015, 0.002); work (0.000)
N4: at (-0.120, 0.982, 3.002); moved by (0.000, 0.000, 0.000); force (0.024, 0.000, -0.035); work (0.000)
C5: at (-1.248, 1.013, 2.233); moved by (0.000, 0.000, 0.000); force (-0.046, 0.055, 0.005); work (0.000)
O6: at (-2.420, 0.924, 2.492); moved by (0.000, 0.000, 0.000); force (0.034, -0.006, -0.005); work (0.000)
C7: at (-0.413, 1.193, 0.951); moved by (0.000, 0.000, 0.000); force (-0.194, 0.002, 0.121); work (0.000)
C8: at (-0.583, 0.186, -0.147); moved by (0.000, 0.000, 0.000); force (-0.194, 1.013, 1.327); work (0.000)
C9: at (0.459, -0.025, -1.052); moved by (0.000, 0.000, 0.000); force (-0.415, 4.879, 6.030); work (0.000)
C10: at (0.088, -0.906, -1.863); moved by (-0.243, 0.048, 0.209); force (11.335, -2.667, -10.198); work (2.507)
C11: at (-0.852, -1.679, -2.196); moved by (0.000, 0.000, 0.000); force (-6.695, -3.102, 0.471); work (0.000)
C12: at (-0.962, -2.718, -3.271); moved by (0.000, 0.000, 0.000); force (0.652, 0.051, -0.306); work (0.000)
F13: at (-2.231, -3.031, -3.546); moved by (0.000, 0.000, 0.000); force (0.143, 0.164, 0.174); work (0.000)
F14: at (-0.346, -3.858, -2.918); moved by (0.000, 0.000, 0.000); force (-0.084, 0.128, 0.050); work (0.000)
F15: at (-0.392, -2.315, -4.413); moved by (0.000, 0.000, 0.000); force (-0.087, 0.002, 0.094); work (0.000)
C16: at (-1.897, -1.474, -1.307); moved by (0.000, 0.000, 0.000); force (-1.533, -0.605, 0.212); work (0.000)
C17: at (-1.763, -0.541, -0.283); moved by (0.000, 0.000, 0.000); force (-0.141, -0.036, 0.038); work (0.000)
H18: at (3.792, 2.840, 1.757); moved by (0.000, 0.000, 0.000); force (-0.009, -0.008, 0.000); work (0.000)
H19: at (3.534, 1.020, 1.569); moved by (0.000, 0.000, 0.000); force (0.014, -0.019, 0.000); work (0.000)
H20: at (1.385, 3.145, 2.105); moved by (0.000, 0.000, 0.000); force (-0.005, 0.002, 0.003); work (0.000)
H21: at (1.343, 0.084, 1.719); moved by (0.000, 0.000, 0.000); force (0.004, -0.004, 0.015); work (0.000)
H22: at (0.008, 0.791, 3.982); moved by (0.000, 0.000, 0.000); force (0.008, -0.011, 0.028); work (0.000)
H23: at (-0.498, 2.212, 0.570); moved by (0.000, 0.000, 0.000); force (0.002, -0.011, -0.011); work (0.000)
H24: at (1.376, 0.542, -0.956); moved by (0.000, 0.000, 0.000); force (0.006, -0.363, -0.432); work (0.000)
H25: at (1.139, -1.115, -2.771); moved by (0.000, 0.000, 0.000); force (-2.692, 0.490, 2.294); work (0.000)
H26: at (-2.813, -2.036, -1.411); moved by (0.000, 0.000, 0.000); force (-0.156, 0.035, 0.142); work (0.000)
H27: at (-2.574, -0.376, 0.411); moved by (0.000, 0.000, 0.000); force (0.021, 0.000, -0.009); work (0.000)

Sum of the work: 2.507 eV. Energy above the relaxed shape: 2.920 eV

C=C[C@@H](C[C@@H](C=C)OC)S(C)(=O)=O

C1: at (-1.198, -1.731, 1.400); moved by (-0.014, 0.046, -0.049); force (1.869, -2.736, -1.462); work (0.040)
C2: at (-0.765, -1.545, 0.087); moved by (0.051, 0.015, -0.100); force (-5.230, 6.299, 10.255); work (0.599)
C3: at (-1.036, -0.336, -0.572); moved by (-0.090, -0.102, -0.081); force (6.299, 0.392, -1.786); work (0.231)
C4: at (0.447, 0.515, -0.825); moved by (0.050, 0.186, 0.136); force (-2.204, -6.392, -7.718); work (1.174)
C5: at (1.358, 0.572, 0.363); moved by (0.025, -0.007, 0.153); force (-0.431, 2.743, -9.420); work (0.736)
C6: at (2.567, 1.121, -0.409); moved by (-0.057, -0.059, -0.150); force (1.207, 5.133, 2.701); work (0.388)
C7: at (3.779, 0.654, -0.171); moved by (-0.033, 0.050, -0.082); force (1.330, -3.354, 1.109); work (0.151)
O8: at (0.547, 1.294, 1.056); moved by (-0.101, -0.153, -0.045); force (1.493, 4.548, 6.501); work (0.570)
C9: at (1.348, 1.640, 2.331); moved by (0.065, 0.096, -0.028); force (-2.031, -5.839, -0.482); work (0.340)
S10: at (-1.951, -0.388, -1.942); moved by (0.041, -0.011, 0.001); force (-4.022, 2.802, -1.576); work (0.099)
C11: at (-3.547, -0.936, -1.371); moved by (0.015, -0.074, -0.076); force (-3.137, 18.035, -6.079); work (0.460)
O12: at (-2.065, 1.017, -2.439); moved by (0.072, 0.087, 0.076); force (0.604, -3.288, 0.356); work (0.108)
O13: at (-1.631, -1.573, -2.639); moved by (-0.142, -0.117, 0.108); force (1.812, -1.016, -2.391); work (0.198)
H14: at (-1.045, -2.768, 1.858); moved by (0.012, -0.023, -0.053); force (-0.156, 1.491, -0.745); work (-0.002)
H15: at (-1.572, -1.036, 2.129); moved by (0.041, -0.050, 0.078); force (-0.156, 0.695, -0.477); work (0.039)
H16: at (-0.507, -2.194, -0.471); moved by (-0.126, 0.162, -0.065); force (3.728, -9.040, -6.455); work (0.757)
H17: at (-1.380, 0.347, -0.023); moved by (0.055, -0.144, -0.184); force (-3.640, 5.040, 4.685); work (0.894)
H18: at (0.800, -0.350, -1.818); moved by (-0.070, 0.019, -0.164); force (0.136, 1.718, 2.976); work (0.232)
H19: at (0.263, 1.194, -1.673); moved by (0.037, -0.072, -0.181); force (0.115, 1.244, 1.625); work (0.190)
H20: at (1.519, -0.378, 0.502); moved by (-0.025, -0.010, -0.223); force (1.219, -5.254, 2.540); work (0.272)
H21: at (2.696, 2.324, -0.596); moved by (0.155, 0.188, 0.170); force (-1.377, -2.911, -0.210); work (0.398)
H22: at (3.719, -0.482, 0.393); moved by (-0.184, -0.135, -0.026); force (1.110, 3.200, -1.672); work (0.296)
H23: at (4.722, 1.229, -0.471); moved by (0.003, 0.171, -0.010); force (-1.362, -1.505, 0.456); work (0.133)
H24: at (1.301, 0.556, 2.775); moved by (-0.044, -0.006, -0.064); force (0.580, 1.831, -0.211); work (0.012)
H25: at (0.672, 2.133, 2.891); moved by (-0.004, -0.074, -0.078); force (-1.676, 2.287, 1.783); work (0.151)
H26: at (2.367, 1.921, 2.380); moved by (0.076, -0.034, 0.109); force (0.763, 0.859, -1.150); work (0.048)
H27: at (-3.466, -1.632, -0.910); moved by (-0.001, 0.183, -0.124); force (2.055, -15.555, 9.288); work (2.000)
H28: at (-3.906, -0.135, -0.493); moved by (0.020, -0.050, 0.134); force (0.565, -1.625, -2.497); work (0.121)
H29: at (-4.304, -0.994, -2.157); moved by (-0.091, -0.042, 0.005); force (0.537, 0.197, 0.056); work (0.028)

Sum of the work: 10.665 eV. Energy above the relaxed shape: 10.563 eV

C=C(C)c1ncccc1F

C1: at (-2.149, -0.529, -1.111); moved by (0.044, -0.005, -0.044); force (3.455, 0.477, 0.256); work (-0.069)
C2: at (-0.735, -0.383, -1.063); moved by (0.121, 0.074, 0.032); force (-9.089, -2.492, -4.604); work (0.716)
C3: at (-0.129, -0.870, -2.274); moved by (-0.044, 0.021, 0.034); force (4.325, -2.568, -1.711); work (0.151)
C4: at (-0.118, 0.001, 0.037); moved by (-0.079, 0.001, -0.015); force (7.770, 2.257, 5.943); work (0.350)
N5: at (1.270, -0.365, 0.015); moved by (0.009, -0.027, -0.003); force (0.941, 0.424, 1.846); work (0.004)
C6: at (2.164, -0.046, 1.067); moved by (0.097, -0.073, 0.054); force (-6.869, 1.950, -0.971); work (0.431)
C7: at (1.613, 0.770, 2.125); moved by (-0.032, 0.005, 0.015); force (3.112, -0.430, 1.972); work (0.036)
C8: at (0.292, 1.116, 2.322); moved by (-0.021, -0.031, 0.161); force (1.360, -3.478, -7.243); work (0.543)
C9: at (-0.431, 0.817, 1.150); moved by (0.082, 0.059, 0.021); force (-4.431, -1.008, -0.025); work (0.212)
F10: at (-1.863, 1.137, 1.175); moved by (-0.068, -0.013, -0.006); force (2.630, -0.023, 0.301); work (0.090)
H11: at (-2.722, -0.246, -0.314); moved by (0.055, -0.003, -0.107); force (-1.217, 0.779, 2.063); work (0.145)
H12: at (-2.727, -0.980, -1.871); moved by (0.000, -0.095, 0.064); force (0.203, -0.344, -1.185); work (0.022)
H13: at (0.585, -1.838, -2.063); moved by (0.040, -0.090, 0.017); force (-1.525, 2.399, -0.392); work (0.142)
H14: at (0.552, -0.099, -2.674); moved by (-0.029, 0.000, -0.025); force (0.032, -0.423, 0.076); work (0.001)
H15: at (-0.747, -1.194, -3.132); moved by (0.024, -0.042, -0.022); force (-0.357, 0.431, 0.981); work (0.024)
H16: at (3.165, -0.278, 0.955); moved by (0.065, 0.005, 0.033); force (1.620, -0.529, -0.135); work (-0.049)
H17: at (2.282, 1.129, 2.949); moved by (-0.055, 0.089, 0.057); force (-0.251, -0.556, -0.933); work (0.044)
H18: at (-0.132, 1.777, 2.896); moved by (-0.039, 0.043, -0.076); force (-1.709, 3.134, 3.760); work (0.042)

Sum of the work: 2.836 eV. Energy above the relaxed shape: 2.922 eV

SC/N=C\c1ccco1

S1: at (-0.306, 2.704, 1.242); moved by (0.008, 0.061, 0.021); force (-5.488, -4.161, -0.396); work (0.153)
C2: at (0.569, 1.193, 1.738); moved by (-0.073, -0.008, -0.037); force (1.649, 1.354, 5.146); work (0.161)
N3: at (1.665, 0.835, 1.005); moved by (-0.061, -0.042, 0.126); force (1.563, -0.179, -3.402); work (0.258)
C4: at (1.439, 0.105, -0.041); moved by (-0.076, 0.009, 0.070); force (8.917, 1.104, -0.198); work (0.341)
C5: at (0.434, -0.568, -0.478); moved by (0.144, -0.019, 0.077); force (-10.723, -3.471, -2.564); work (0.838)
C6: at (-0.989, -0.400, -0.226); moved by (0.067, -0.007, 0.140); force (0.115, -0.879, -2.209); work (0.148)
C7: at (-1.745, -1.271, -1.130); moved by (-0.048, 0.101, 0.051); force (4.012, 0.604, 1.093); work (0.038)
C8: at (-0.737, -1.922, -1.782); moved by (-0.036, 0.128, 0.025); force (-4.265, -5.201, -3.871); work (0.304)
O9: at (0.417, -1.600, -1.544); moved by (-0.091, -0.036, -0.095); force (7.112, 3.797, 3.484); work (0.557)
H10: at (0.662, 3.366, 1.302); moved by (-0.054, -0.130, 0.060); force (5.488, 3.843, 0.328); work (0.388)
H11: at (-0.056, 0.354, 1.899); moved by (0.030, -0.040, 0.015); force (-1.440, -0.511, 0.187); work (0.010)
H12: at (1.165, 1.379, 2.784); moved by (0.102, -0.046, 0.034); force (-2.311, 0.043, -1.764); work (0.149)
H13: at (2.377, -0.197, -0.715); moved by (0.001, -0.050, 0.013); force (-1.383, 0.880, 1.601); work (0.012)
H14: at (-1.534, 0.402, 0.237); moved by (0.004, 0.050, 0.000); force (0.538, 0.088, 0.640); work (-0.003)
H15: at (-2.727, -1.497, -1.294); moved by (0.025, 0.046, -0.007); force (-2.380, -0.030, 0.074); work (0.031)
H16: at (-0.622, -2.896, -2.539); moved by (0.071, -0.030, -0.035); force (-1.405, 2.720, 1.853); work (0.123)

Sum of the work: 3.508 eV. Energy above the relaxed shape: 3.489 eV

N=C(CO)CC(F)F

N1: at (-0.835, -1.472, 0.233); moved by (-0.062, 0.013, -0.085); force (9.705, 1.657, 9.562); work (0.696)
C2: at (-0.217, -0.340, 0.499); moved by (-0.027, 0.025, 0.034); force (-1.812, -2.955, -2.217); work (0.050)
C3: at (0.901, -0.274, 1.512); moved by (0.016, 0.003, 0.000); force (-1.732, -0.402, 1.705); work (0.014)
O4: at (1.104, -1.498, 2.207); moved by (0.026, -0.012, 0.026); force (-1.736, -0.615, -1.011); work (0.032)
C5: at (-0.519, 0.867, -0.333); moved by (-0.054, -0.023, -0.005); force (0.322, 2.600, 1.357); work (0.042)
C6: at (-0.251, 0.750, -1.800); moved by (-0.121, 0.027, -0.011); force (6.718, -1.647, 0.951); work (0.434)
F7: at (-0.206, 1.980, -2.357); moved by (0.075, 0.071, 0.072); force (-1.827, -0.139, -0.781); work (0.102)
F8: at (-0.954, -0.250, -2.340); moved by (0.042, -0.096, 0.027); force (-1.345, 0.892, -0.966); work (0.084)
H9: at (-1.450, -1.497, -0.371); moved by (0.027, -0.036, 0.044); force (-7.581, 0.381, -7.635); work (0.277)
H10: at (1.829, -0.055, 1.059); moved by (0.015, -0.102, 0.033); force (0.923, 0.788, -0.802); work (0.046)
H11: at (0.607, 0.554, 2.241); moved by (-0.003, 0.038, 0.022); force (0.546, -0.865, -0.765); work (0.026)
H12: at (0.404, -2.120, 1.827); moved by (-0.035, -0.020, 0.039); force (1.199, 1.059, 0.634); work (0.019)
H13: at (0.143, 1.718, 0.107); moved by (0.018, -0.002, 0.049); force (-1.274, -1.098, -1.105); work (0.037)
H14: at (-1.580, 1.183, -0.274); moved by (-0.062, 0.022, -0.013); force (0.428, -0.157, 0.452); work (0.018)
H15: at (0.903, 0.403, -1.983); moved by (0.023, 0.042, -0.006); force (-2.533, 0.503, 0.620); work (0.020)

Sum of the work: 1.899 eV. Energy above the relaxed shape: 1.827 eV